Conformers (calculated, gas phase, atoms numbered as in the SMILES, hydrogens last, from a machine-learned potential, ±0.1 kcal/mol):

**CC(=O)c1cc(Cl)ccc1C(N)=O**

conformer,shape,energy above the lowest (kcal/mol)
1,C1-C2-C4-C5 -45°; C9-C10-C11-N12 -143°; C10-C11-N12-H20 -178°; hydrogen bond N12-H···O3 1.87 Å,0.00
2,C1-C2-C4-C5 -135°; C9-C10-C11-N12 38°; C10-C11-N12-H20 177°,0.60

**CS[C@@H]1CC[C@@H](C(=O)c2nnc3c(Br)cnnc3n2)[C@H](F)N1**

conformer,shape,energy above the lowest (kcal/mol)
1,C1-S2-C3-C4 -172°; C5-C6-C7-O8 31°; C6-C7-C9-N10 -151°; S2 on C3 equatorial; C7 on C6 equatorial; F21 on C20 equatorial,0.00
2,C1-S2-C3-C4 61°; C5-C6-C7-O8 31°; C6-C7-C9-N10 -148°; S2 on C3 equatorial; C7 on C6 equatorial; F21 on C20 equatorial,0.15
3,C1-S2-C3-C4 60°; C5-C6-C7-O8 54°; C6-C7-C9-N10 -156°; S2 on C3 equatorial; C7 on C6 equatorial; F21 on C20 equatorial,0.24
4,C1-S2-C3-C4 -172°; C5-C6-C7-O8 23°; C6-C7-C9-N10 35°; S2 on C3 equatorial; C7 on C6 equatorial; F21 on C20 equatorial,0.67
5,C1-S2-C3-C4 60°; C5-C6-C7-O8 22°; C6-C7-C9-N10 37°; S2 on C3 equatorial; C7 on C6 equatorial; F21 on C20 equatorial,0.77